Tautomers, calculated (isolated molecules, 298.15 K, from a machine-learned potential, ±0.5 kcal/mol)

tautomer A	tautomer B	ΔH (A to B) (kcal/mol)	ΔG (A to B) (kcal/mol)
O=C1NC(=O)C(CCl)C1O	O=C1NC(O)C(=O)C1CCl	12.6	12.6
O=C1NC(=O)C(CCl)C1O	O=C1NC(O)C(O)=C1CCl	16.6	16.2
O=C1NC(=O)C(CCl)C1O	O=C1NC(O)=C(CCl)C1O	22.8	22.4
O=C1NC(=O)C(CCl)C1O	O=C1NC(O)=C(O)C1CCl	24.2	23.6